**Reaction energies, calculated (gas phase, 298.15 K, from a machine-learned potential, ±0.03 eV)**

reaction	type	heat of reaction (eV)
O=C(CCCO)Cc1ccc(C(F)(F)F)cc1 + hydroxylamine (NO) = OCCCC(Cc1ccc(C(F)(F)F)cc1)=NO + water (O)	oxime formation	-0.432
O=C(CCO)CC(=O)OO + hydrogen cyanide (C#N) = N#CC(O)(CCO)CC(=O)OO	addition of hydrogen cyanide to the carbonyl group	-0.522
O=C(CCO)CCCO + hydrogen cyanide (C#N) = N#CC(O)(CCO)CCCO	addition of hydrogen cyanide to the carbonyl group	-0.494
O=C(CCO)CCCl + hydrogen ([H][H]) = OCCC(O)CCCl	hydrogenation of the C=O bond	-0.627
O=C(CCO)CCc1ccccc1 + chlorine (ClCl) = O=C(CCO)CCc1ccc(Cl)cc1 + hydrogen chloride (Cl)	chlorination of the aromatic ring	-1.281
O=C(CCO)COc1ccccc1 = O=CCC(=O)COc1ccccc1 + hydrogen ([H][H])	loss of hydrogen from the alcohol	0.875
O=C(CCO)Cc1ccc([N+](=O)[O-])cc1 + hydroxylamine (NO) = O=[N+]([O-])c1ccc(CC(CCO)=NO)cc1 + water (O)	oxime formation	-0.473
O=C(CCO)Cc1ccco1 + chlorine (ClCl) = O=C(CCO)Cc1cc(Cl)co1 + hydrogen chloride (Cl)	chlorination of the aromatic ring	-1.097
O=C(CCc1ccccc1)CC(F)(F)F + nitric acid (O[N+](=O)[O-]) = O=C(CCc1cccc([N+](=O)[O-])c1)CC(F)(F)F + water (O)	nitration of the aromatic ring with nitric acid	-1.338
O=C(CCc1ccccc1)C[N+](=O)[O-] + 3 hydrogen ([H][H]) = NCC(=O)CCc1ccccc1 + 2 water (O)	reduction of the nitro group with hydrogen	-4.680
O=C(CCc1ccccc1)Cc1ccccc1 + methane (C) = (2-oxopropyl)benzene (CC(=O)Cc1ccccc1) + ethylbenzene (CCc1ccccc1)	exchange of groups with methane	0.232
O=C(CCl)CC1CC1 + water (O) = O=C(CO)CC1CC1 + hydrogen chloride (Cl)	exchange of chlorine for hydroxyl	0.068